Bonds broken and formed, calculated (gas phase, 298.15 K, bond dissociation enthalpies in kcal/mol, ±0.5 kcal/mol)

C#CCOC(=O)C(O)C(N)=O + Cl (hydrogen chloride) → C#CCl (chloroacetylene) + COC(=O)C(O)C(N)=O: ΔH 14.7 kcal/mol
  broken: C-C in C#CCOC(=O)C(O)C(N)=O 122.2, Cl-H in Cl (hydrogen chloride) 103.0
  formed: C-Cl in C#CCl (chloroacetylene) 109.6, C-H in COC(=O)C(O)C(N)=O 100.9

Cc1cccc(C=O)c1 + O (water) → O=CO (formic acid) + Cc1ccccc1 (toluene): ΔH -4.0 kcal/mol
  broken: C-C in Cc1cccc(C=O)c1 99.0, O-H in O (water) 118.6
  formed: C-O in O=CO (formic acid) 109.2, C-H in Cc1ccccc1 (toluene) 112.4